**Electron affinities of radicals (computed, gas phase, 298.15 K, machine-learned potential, ±0.6 kcal/mol)**

radical: anion | electron affinity (kcal/mol)
[C]#Cc1cc(CO)c(C(=O)OC)o1: [C-]#Cc1cc(CO)c(C(=O)OC)o1 | 83.2
C#Cc1cc(C[O])c(C(=O)OC)o1: C#Cc1cc(C[O-])c(C(=O)OC)o1 | 54.2
[C]#Cc1cc(Cc2ccccc2)c([N+](=O)[O-])o1: [C-]#Cc1cc(Cc2ccccc2)c([N+](=O)[O-])o1 | 89.1
[C]#Cc1cc(NC(C)=O)c(CC)o1: [C-]#Cc1cc(NC(C)=O)c(CC)o1 | 73.1
C#Cc1cc([N]C(C)=O)c(CC)o1: C#Cc1cc([N-]C(C)=O)c(CC)o1 | 59.8
C#Cc1cc(NC([CH2])=O)c(CC)o1: C#Cc1cc(NC([CH2-])=O)c(CC)o1 | 45.7
[C]#Cc1cc(OC(C)=O)c(F)o1: [C-]#Cc1cc(OC(C)=O)c(F)o1 | 75.4
C#Cc1cc(OC([CH2])=O)c(F)o1: C#Cc1cc(OC([CH2-])=O)c(F)o1 | 55.0